Bond lengths and angles, computed (gas phase, atoms numbered as in the SMILES, hydrogens last):

CC(=O)N[C@@H]1CC[C@H]1NC(=O)Nc1ccccn1:

bond: length (Å)
C1-C2: 1.509
C2=O3: 1.222
C2-N4: 1.356
N4-C5: 1.437
C5-C6: 1.540
C6-C7: 1.549
C7-C8: 1.535
C8-N9: 1.439
N9-C10: 1.342
C10=O11: 1.227
C10-N12: 1.395
N12-C13: 1.384
C13:C14: 1.405
C14:C15: 1.377
C15:C16: 1.396
C16:C17: 1.380
C17:N18: 1.342
C8-C5: 1.535
N18:C13: 1.330

angle: value (degrees)
C1-C2-O3: 122.2
C1-C2-N4: 115.7
O3-C2-N4: 122.2
C2-N4-C5: 120.8
N4-C5-C6: 120.3
N4-C5-C8: 115.5
C6-C5-C8: 87.5
C5-C6-C7: 87.5
C6-C7-C8: 87.2
C7-C8-N9: 118.7
C7-C8-C5: 88.2
N9-C8-C5: 119.9
C8-N9-C10: 118.9
N9-C10-O11: 124.0

c1ccc(NC[C@@H]2CC[C@@H]3CCO[C@@H]3C2)cc1:

bond: length (Å)
C1:C2: 1.395
C2:C3: 1.384
C3:C4: 1.405
C4-N5: 1.381
N5-C6: 1.444
C6-C7: 1.525
C7-C8: 1.533
C8-C9: 1.524
C9-C10: 1.530
C10-C11: 1.543
C11-C12: 1.523
C12-O13: 1.421
O13-C14: 1.429
C14-C15: 1.515
C4:C16: 1.400
C16:C17: 1.393
C17:C1: 1.387
C15-C7: 1.546
C14-C10: 1.548

angle: value (degrees)
C2-C1-C17: 118.8
C1-C2-C3: 120.7
C2-C3-C4: 120.8
C3-C4-N5: 119.2
C3-C4-C16: 118.4
N5-C4-C16: 122.4
C4-N5-C6: 120.7
N5-C6-C7: 111.9
C6-C7-C8: 112.2
C6-C7-C15: 112.9
C8-C7-C15: 112.0
C7-C8-C9: 110.6
C8-C9-C10: 110.6
C9-C10-C11: 112.5

c1ccc(NC[C@@H]2CC[C@H]3CCO[C@H]3C2)cc1:

bond: length (Å)
C1:C2: 1.393
C2:C3: 1.386
C3:C4: 1.402
C4-N5: 1.390
N5-C6: 1.449
C6-C7: 1.528
C7-C8: 1.524
C8-C9: 1.523
C9-C10: 1.527
C10-C11: 1.528
C11-C12: 1.537
C12-O13: 1.430
O13-C14: 1.425
C14-C15: 1.514
C4:C16: 1.399
C16:C17: 1.391
C17:C1: 1.388
C15-C7: 1.523
C14-C10: 1.526

angle: value (degrees)
C2-C1-C17: 118.8
C1-C2-C3: 120.6
C2-C3-C4: 120.9
C3-C4-N5: 119.3
C3-C4-C16: 118.4
N5-C4-C16: 122.3
C4-N5-C6: 121.2
N5-C6-C7: 115.7
C6-C7-C8: 112.1
C6-C7-C15: 109.5
C8-C7-C15: 109.9
C7-C8-C9: 110.5
C8-C9-C10: 112.4
C9-C10-C11: 111.6

CO[C@@H](F)CO:

bond: length (Å)
C1-O2: 1.421
O2-C3: 1.373
C3-F4: 1.386
C3-C5: 1.509
C5-O6: 1.410

angle: value (degrees)
C1-O2-C3: 113.6
O2-C3-F4: 110.2
O2-C3-C5: 107.8
F4-C3-C5: 108.5
C3-C5-O6: 110.7